Calculated forces (±0.009 eV/Å), one bond to hydrogen stretched or pressed. Atoms in the order of the SMILES, hydrogens last

molecule                  bond    relaxed length (Å)  length (Å)  force on H, away from its neighbour (eV/Å)  energy above the relaxed shape (eV)
FC(F)C1=C[C@@H]1C(F)(F)F  C2–H11  1.088               1.002       3.723                                       0.148